Calculated conformers of C[C@@H](Br)OO (isolated molecules, atoms numbered as in the SMILES, hydrogens last, from a machine-learned potential, ±0.1 kcal/mol)

conformer: shape | relative energy (kcal/mol)
1: C1-C2-O4-O5 169°; C2-O4-O5-H10 83° | 0.00
2: C1-C2-O4-O5 -53°; C2-O4-O5-H10 -87° | 1.23
3: C1-C2-O4-O5 170°; C2-O4-O5-H10 -136° | 2.58
4: C1-C2-O4-O5 -55°; C2-O4-O5-H10 127° | 3.69
5: C1-C2-O4-O5 70°; C2-O4-O5-H10 118° | 4.77